# Conformers, calculated (isolated molecules, atoms numbered as in the SMILES, hydrogens last, ±0.4 kJ/mol)

## CC(=O)N[C@@H]1CO[C@H](CN)C1

{"conformer": "1", "shape": "C1-C2-N4-C5 178°; C2-N4-C5-C6 -82°; O7-C8-C9-N10 -57°; C8-C9-N10-H22 -173°; hydrogen bond N4-H···N10 2.16 Å", "delta_e_kj_per_mol": 0.0}
{"conformer": "2", "shape": "C1-C2-N4-C5 -173°; C2-N4-C5-C6 -172°; O7-C8-C9-N10 62°; C8-C9-N10-H22 -60°", "delta_e_kj_per_mol": 16.7}
{"conformer": "3", "shape": "C1-C2-N4-C5 175°; C2-N4-C5-C6 -78°; O7-C8-C9-N10 64°; C8-C9-N10-H22 -178°", "delta_e_kj_per_mol": 18.1}
{"conformer": "4", "shape": "C1-C2-N4-C5 176°; C2-N4-C5-C6 -78°; O7-C8-C9-N10 60°; C8-C9-N10-H22 -52°", "delta_e_kj_per_mol": 18.3}
{"conformer": "5", "shape": "C1-C2-N4-C5 174°; C2-N4-C5-C6 -78°; O7-C8-C9-N10 -58°; C8-C9-N10-H22 -70°", "delta_e_kj_per_mol": 19.5}

## ON[C@@H]1C[C@@H](Cl)[C@@H](C(F)F)[C@@]1(F)NO

{"conformer": "1", "shape": "H15-O1-N2-C3 -124°; O1-N2-C3-C4 -58°; C5-C7-C8-F9 64°; C7-C11-N13-O14 -62°; C11-N13-O14-H24 113°", "delta_e_kj_per_mol": 0.0}
{"conformer": "2", "shape": "H15-O1-N2-C3 122°; O1-N2-C3-C4 -178°; C5-C7-C8-F9 70°; C7-C11-N13-O14 -66°; C11-N13-O14-H24 124°", "delta_e_kj_per_mol": 2.1}
{"conformer": "3", "shape": "H15-O1-N2-C3 130°; O1-N2-C3-C4 -77°; C5-C7-C8-F9 -72°; C7-C11-N13-O14 175°; C11-N13-O14-H24 -128°", "delta_e_kj_per_mol": 4.4}
{"conformer": "4", "shape": "H15-O1-N2-C3 130°; O1-N2-C3-C4 -77°; C5-C7-C8-F9 -60°; C7-C11-N13-O14 -59°; C11-N13-O14-H24 125°", "delta_e_kj_per_mol": 6.9}
{"conformer": "5", "shape": "H15-O1-N2-C3 -125°; O1-N2-C3-C4 -178°; C5-C7-C8-F9 -77°; C7-C11-N13-O14 -64°; C11-N13-O14-H24 137°; hydrogen bond N13-H···O1 2.30 Å", "delta_e_kj_per_mol": 10.6}